# Bond dissociation enthalpy by substituent, computed (gas phase, 298.15 K, ±0.5 kcal/mol)

substituent: molecule; product; bond dissociation enthalpy (kcal/mol)
H: CC(C)CNC(=O)CN; CC(C)[CH]NC(=O)CN + [H]; 93.5
vinyl: C=CC(N)C(=O)NCC(C)C; C=CC(N)C(=O)N[CH]C(C)C + [H]; 93.6
hydroxymethyl: CC(C)CNC(=O)C(N)CO; CC(C)[CH]NC(=O)C(N)CO + [H]; 93.7
carboxy: CC(C)CNC(=O)C(N)C(=O)O; CC(C)[CH]NC(=O)C(N)C(=O)O + [H]; 94.0
carbamoyl: CC(C)CNC(=O)C(N)C(N)=O; CC(C)[CH]NC(=O)C(N)C(N)=O + [H]; 94.1

H: N#Cc1ccc(C(N)C(=O)O)cc1; N#Cc1ccc([C](N)C(=O)O)cc1 + [H]; 73.1
ethyl: CCNC(C(=O)O)c1ccc(C#N)cc1; CCN[C](C(=O)O)c1ccc(C#N)cc1 + [H]; 74.1
propargyl: C#CCNC(C(=O)O)c1ccc(C#N)cc1; C#CCN[C](C(=O)O)c1ccc(C#N)cc1 + [H]; 77.2
acetamido: CC(=O)NNC(C(=O)O)c1ccc(C#N)cc1; CC(=O)NN[C](C(=O)O)c1ccc(C#N)cc1 + [H]; 78.6
cyano: N#CNC(C(=O)O)c1ccc(C#N)cc1; N#CN[C](C(=O)O)c1ccc(C#N)cc1 + [H]; 78.8

fluoro: NC(=O)CC(=O)CF; NC(=O)CC(=O)[CH]F + [H]; 90.4
methoxycarbonyl: COC(=O)CC(=O)CC(N)=O; COC(=O)[CH]C(=O)CC(N)=O + [H]; 92.8
peroxycarboxy: NC(=O)CC(=O)CC(=O)OO; NC(=O)CC(=O)[CH]C(=O)OO + [H]; 92.9
trimethylsilyl: C[Si](C)(C)CC(=O)CC(N)=O; C[Si](C)(C)[CH]C(=O)CC(N)=O + [H]; 95.9
H: CC(=O)CC(N)=O; [CH2]C(=O)CC(N)=O + [H]; 96.2